## Deprotonation enthalpies (calculated, isolated molecules, 298.15 K, from a machine-learned potential, ±1.9 kJ/mol)

### C=CC(C)C(=O)O

ion formed: atom | deprotonation enthalpy (kJ/mol)
C=CC(C)C(=O)[O-]: O | 1432
C=C[C-](C)C(=O)O: C | 1472

### S=C(NBr)NC1CC1

S=C([N-]Br)NC1CC1: N | 1391
S=C([N-]C1CC1)NBr: N | 1405

### CC(=O)OCN=CN

CC(=O)OCN=C[NH-]: N | 1487
[CH2-]C(=O)OCN=CN: C | 1524

### CCC=CCCN

CCC=CCC[NH-]: N | 1652

### COC(=S)CC#N

COC(=S)[CH-]C#N: C | 1378

### NC(=O)CC(=O)OO

NC(=O)[CH-]C(=O)OO: C | 1397
[NH-]C(=O)CC(=O)OO: N | 1414
NC(=O)CC(=O)O[O-]: O | 1439

### Oc1cc(S)ccc1F

Oc1cc([S-])ccc1F: S | 1410
[O-]c1cc(S)ccc1F: O | 1425

### C#Cc1cc(Cl)on1

[C-]#Cc1cc(Cl)on1: C | 1508

### Oc1ccncc1

[O-]c1ccncc1: O | 1420